Bond dissociation enthalpy by substituent (computed, gas phase, 298.15 K, machine-learned potential, ±2 kJ/mol):

| substituent | molecule | product | bond dissociation enthalpy (kJ/mol) |
| --- | --- | --- | --- |
| dimethylamino | CN(C)c1cccc(NC(=O)CC#N)c1 | CN(C)c1[c]ccc(NC(=O)CC#N)c1 + [H] | 468.9 |
| ethyl | CCc1cccc(NC(=O)CC#N)c1 | CCc1[c]ccc(NC(=O)CC#N)c1 + [H] | 474.3 |
| methyl | Cc1cccc(NC(=O)CC#N)c1 | Cc1[c]ccc(NC(=O)CC#N)c1 + [H] | 474.4 |
| H | N#CCC(=O)Nc1ccccc1 | N#CCC(=O)Nc1cc[c]cc1 + [H] | 474.9 |
| methylthio | CSc1cccc(NC(=O)CC#N)c1 | CSc1[c]ccc(NC(=O)CC#N)c1 + [H] | 475.8 |
| mercapto | N#CCC(=O)Nc1cccc(S)c1 | N#CCC(=O)Nc1cc[c]c(S)c1 + [H] | 476.7 |
| methoxycarbonyl | COC(=O)c1cccc(NC(=O)CC#N)c1 | COC(=O)c1[c]ccc(NC(=O)CC#N)c1 + [H] | 479.2 |
| ethynyl | C#Cc1cccc(NC(=O)CC#N)c1 | C#Cc1[c]ccc(NC(=O)CC#N)c1 + [H] | 480.2 |
| hydroxy | N#CCC(=O)Nc1cccc(O)c1 | N#CCC(=O)Nc1cc[c]c(O)c1 + [H] | 480.3 |
| bromo | N#CCC(=O)Nc1cccc(Br)c1 | N#CCC(=O)Nc1cc[c]c(Br)c1 + [H] | 480.6 |
| trifluoromethyl | N#CCC(=O)Nc1cccc(C(F)(F)F)c1 | N#CCC(=O)Nc1cc[c]c(C(F)(F)F)c1 + [H] | 481.1 |
| chloro | N#CCC(=O)Nc1cccc(Cl)c1 | N#CCC(=O)Nc1cc[c]c(Cl)c1 + [H] | 482.4 |

| substituent | molecule | product | bond dissociation enthalpy (kJ/mol) |
| --- | --- | --- | --- |
| cyano | N#CCOC(=N)CBr | N#CCOC(=N)[CH]Br + [H] | 387.8 |
| methylsulfinyl | CS(=O)COC(=N)CBr | CS(=O)COC(=N)[CH]Br + [H] | 388.0 |
| dimethylphosphino | CP(C)COC(=N)CBr | CP(C)COC(=N)[CH]Br + [H] | 388.3 |
| difluoromethyl | N=C(CBr)OCC(F)F | N=C([CH]Br)OCC(F)F + [H] | 388.3 |
| vinyl | C=CCOC(=N)CBr | C=CCOC(=N)[CH]Br + [H] | 388.5 |
| H | COC(=N)CBr | COC(=N)[CH]Br + [H] | 388.6 |
| tert-butyl | CC(C)(C)COC(=N)CBr | CC(C)(C)COC(=N)[CH]Br + [H] | 388.6 |
| dimethylamino | CN(C)COC(=N)CBr | CN(C)COC(=N)[CH]Br + [H] | 388.7 |

| substituent | molecule | product | bond dissociation enthalpy (kJ/mol) |
| --- | --- | --- | --- |
| hydroxy | OCCCCF | OCC[CH]CF + [H] | 411.3 |
| cyanomethyl | N#CCCCCCF | N#CCCC[CH]CF + [H] | 415.8 |
| aminomethyl | NCCCCCF | NCCC[CH]CF + [H] | 416.7 |
| methoxymethyl | COCCCCCF | COCCC[CH]CF + [H] | 417.3 |
| dimethylamino | CN(C)CCCCF | CN(C)CC[CH]CF + [H] | 417.8 |
| H | CCCCF | CC[CH]CF + [H] | 417.8 |
| 2-oxopropyl | CC(=O)CCCCCF | CC(=O)CCC[CH]CF + [H] | 418.5 |
| tert-butyl | CC(C)(C)CCCCF | CC(C)(C)CC[CH]CF + [H] | 418.8 |
| 2-thienyl | FCCCCc1cccs1 | FC[CH]CCc1cccs1 + [H] | 418.8 |
| propargyl | C#CCCCCCF | C#CCCC[CH]CF + [H] | 419.2 |
| methoxy | COCCCCF | COCC[CH]CF + [H] | 419.5 |
| fluoro | FCCCCF | FC[CH]CCF + [H] | 421.2 |